# Tautomers, computed (gas phase, 298.15 K, ±0.5 kcal/mol)

tautomer A	tautomer B	ΔH (A to B) (kcal/mol)	ΔG (A to B) (kcal/mol)
CCc1coc(NC(C)=O)n1	C=C(O)N=c1[nH]c(CC)co1	29.8	30.0
CCc1coc(NC(C)=O)n1	CCc1coc(N=C(C)O)n1	1.3	2.0
CCc1coc(NC(C)=O)n1	CCc1coc(=NC(C)=O)[nH]1	3.0	3.2
CCc1coc(NC(C)=O)n1	C=C(O)Nc1nc(CC)co1	19.0	19.4